# Calculated electron affinities of radicals (gas phase, 298.15 K, machine-learned potential, ±0.5 kcal/mol)

radical: anion | electron affinity (kcal/mol)
NCNC(=O)[C](N)N: NCNC(=O)[C-](N)N | 20.1
NCNC(=O)[C](N)C1CC1: NCNC(=O)[C-](N)C1CC1 | 22.3
NCNC(=O)[C](N)O: NCNC(=O)[C-](N)O | 23.2
NCNC(=O)[C](N)CN: NCNC(=O)[C-](N)CN | 27.6
NCNC(=O)[C](N)Cc1ccccc1: NCNC(=O)[C-](N)Cc1ccccc1 | 29.1
[NH]CNC(=O)C(N)N: [NH-]CNC(=O)C(N)N | 31.7
[NH]CNC(=O)C(N)C1CC1: [NH-]CNC(=O)C(N)C1CC1 | 33.1
[NH]CNC(=O)C(N)CN: [NH-]CNC(=O)C(N)CN | 34.1
[NH]CNC(=O)C(N)O: [NH-]CNC(=O)C(N)O | 36.0
[NH]CNC(=O)C(N)C(N)=O: [NH-]CNC(=O)C(N)C(N)=O | 36.2
[NH]C(N)C(=O)NCN: [NH-]C(N)C(=O)NCN | 36.9
[NH]C(C(=O)NCN)C1CC1: [NH-]C(C(=O)NCN)C1CC1 | 38.2
[NH]CNC(=O)C(N)Cc1ccccc1: [NH-]CNC(=O)C(N)Cc1ccccc1 | 39.3
[NH]C(Cc1ccccc1)C(=O)NCN: [NH-]C(Cc1ccccc1)C(=O)NCN | 42.1
[NH]C(O)C(=O)NCN: [NH-]C(O)C(=O)NCN | 42.4
[NH]C(CN)C(=O)NCN: [NH-]C(CN)C(=O)NCN | 43.5
NCNC(=O)[C](N)C(N)=O: NCNC(=O)[C-](N)C(N)=O | 45.2
NCNC(=O)C(N)[O]: NCNC(=O)C(N)[O-] | 66.2
NC[N]C(=O)C(N)Cc1ccccc1: NC[N-]C(=O)C(N)Cc1ccccc1 | 70.0
NC[N]C(=O)C(N)C1CC1: NC[N-]C(=O)C(N)C1CC1 | 70.7
NC[N]C(=O)C(N)N: NC[N-]C(=O)C(N)N | 71.8
NC[N]C(=O)C(N)CN: NC[N-]C(=O)C(N)CN | 74.0
NC[N]C(=O)C(N)O: NC[N-]C(=O)C(N)O | 76.1
[NH]C(=O)C(N)C(=O)NCN: [NH-]C(=O)C(N)C(=O)NCN | 76.5
NC[N]C(=O)C(N)C(N)=O: NC[N-]C(=O)C(N)C(N)=O | 77.8